**Computed geometry (isolated molecules, Å, at the energy minimum)**

**OCC[C@H](Br)CCc1cccs1, C9H13BrOS**

Rotational constants (GHz): 0.770, 0.386, 0.308

25
C9H13BrOS
C -0.8390 -0.9790 -0.8522
C 1.8564 -0.0926 -2.1724
H -0.2763 2.0232 3.7781
H -1.9640 -1.5747 0.8868
H 2.3909 1.7185 -1.6746
C -1.0824 2.7723 1.9251
C 1.6107 -1.3858 -1.4187
C -0.9685 0.4938 2.3296
H -2.8506 -0.5573 -0.2352
O 2.2693 0.8817 -1.2246
H -0.7439 -0.4125 2.8731
H -1.0114 3.8412 2.0316
H 1.3055 -2.1622 -2.1231
H -1.1591 -1.8285 -1.4592
Br 0.5624 -2.8809 0.7459
H 0.8571 -0.4625 0.3743
H 0.9536 0.2358 -2.6939
H -0.7882 -0.1065 -1.5094
C -1.8785 -0.7034 0.2377
H 2.6339 -0.2609 -2.9221
S -1.7444 2.0879 0.5006
C -0.7112 1.8071 2.8148
H 2.5493 -1.7019 -0.9647
C 0.5607 -1.2339 -0.3308
C -1.5320 0.4811 1.0837

**OCCCC[C@H](Br)CCO, C7H15BrO2**

Rotational constants (GHz): 0.995, 0.667, 0.462

25
C7H15BrO2
C -0.7091 -0.6674 0.7904
H 3.0553 -0.1698 -1.8126
C -0.3020 -1.0156 -1.7267
H 0.8160 1.6219 2.3598
H -0.5770 0.8372 -0.6827
C -1.3792 0.1839 1.8593
C 2.0471 0.0359 -1.4556
O 2.2042 0.4804 -0.1159
H 1.5418 -1.7730 -2.4727
C 1.2043 -1.2298 -1.5870
H -1.0828 -0.1884 2.8419
H -1.4203 2.1999 2.6098
O 0.3522 1.9102 1.5704
H -2.4639 0.0755 1.7931
C -0.9564 -0.1876 -0.6260
H -0.4979 -0.5148 -2.6782
H 0.3572 -0.7458 0.9790
H -1.5137 2.0951 0.8589
Br -1.3501 -2.5107 1.0094
H -0.7929 -1.9879 -1.7808
H 1.4271 -1.8715 -0.7318
H 1.4768 1.0543 0.1455
H -2.0338 -0.1301 -0.8015
C -1.0411 1.6636 1.7380
H 1.6383 0.8345 -2.0837

**OCCCC[C@H](Br)c1ccncc1, C10H14BrNO**

Rotational constants (GHz): 0.618, 0.466, 0.313

27
C10H14BrNO
H -0.6510 -1.7162 -0.1410
H 0.8482 -0.4952 1.2839
H -2.8891 -1.3605 1.8763
C 1.8007 1.9632 -2.3988
O -0.9077 -1.7613 2.3621
H -1.1496 -2.1274 3.2138
H 2.9616 -1.0309 -2.8343
C 0.7261 0.5257 0.9375
Br 1.7689 1.5783 2.2320
C 2.4704 -0.2074 -2.3321
C 1.2586 1.8945 -1.1242
H 0.8030 2.7695 -0.6817
C -2.0180 -1.8907 1.4770
C -1.6370 0.2101 0.0487
C 1.3297 0.6923 -0.4230
H -1.3673 0.5020 -0.9683
C -0.7313 0.9467 1.0380
H -2.3337 -1.6964 -0.6130
H -1.0591 0.7676 2.0604
C 1.9554 -0.3779 -1.0508
H -2.2835 -2.9447 1.3651
N 2.4003 0.9366 -3.0127
H 1.7546 2.8875 -2.9598
H -2.6584 0.5635 0.2100
H 2.0457 -1.3333 -0.5511
C -1.6304 -1.3157 0.1301
H -0.8073 2.0200 0.8560

**OCCCC[C@H](S)Br, C5H11BrOS**

Rotational constants (GHz): 1.710, 0.464, 0.389

19
C5H11BrOS
C -0.4960 -2.1439 1.1623
C -0.6380 -0.6480 0.9475
H -0.6174 -2.6875 0.2281
Br 1.3362 -2.5728 1.7351
H 0.0447 -0.6370 -1.0899
H 1.9096 1.7591 -1.3165
H 0.9820 1.6177 -3.4402
S -1.7135 -2.8391 2.2819
H -1.0435 1.5716 -0.6175
H 0.2444 1.9459 0.5209
H 1.2948 -0.2653 0.0841
H -1.6878 -0.4660 0.7037
H -0.4351 -0.1366 1.8919
C 0.8493 1.9395 -1.5199
H -1.4346 -2.0258 3.3079
O 0.4540 1.2789 -2.7168
C 0.2449 -0.0978 -0.1623
H 0.6969 3.0180 -1.6111
C 0.0091 1.3891 -0.3894

**S[C@H](Br)CCCCl, C4H8BrClS**

Rotational constants (GHz): 1.553, 0.651, 0.515

15
C4H8BrClS
S -1.5065 -0.4564 2.5041
H -0.4393 -1.8872 0.3113
C 1.1278 0.8315 -1.1931
C -0.9594 0.1044 0.8895
H -0.2024 -0.6921 -1.7942
Br -2.4675 0.3562 -0.3492
Cl 2.4168 1.1739 0.0030
H -2.2183 0.6341 2.8072
C 0.0321 -0.9037 0.3368
C 0.5825 -0.5733 -1.0454
H -0.5219 1.0933 0.9739
H 1.3699 -1.2896 -1.2808
H 0.8546 -0.9516 1.0534
H 0.3592 1.5849 -1.0440
H 1.5727 0.9757 -2.1725

**SCC[C@H](Br)c1ccco1, C7H9BrOS**

Rotational constants (GHz): 1.215, 0.503, 0.412

19
C7H9BrOS
C -1.0760 -2.3105 1.6919
C -1.3461 -1.3897 2.6482
Br 2.4373 0.0465 0.1364
H -1.0330 0.4766 -1.4469
H 0.4053 1.4481 0.3010
H -0.7977 0.7984 2.6669
H 1.7391 2.8427 -1.2397
C -0.7896 -0.1590 2.1768
H -1.8716 -1.5636 3.5697
O -0.3988 -1.7463 0.6577
C 0.0288 0.2170 -1.4314
H 0.2917 0.9347 -3.4340
C 0.7692 1.0537 -2.4632
H 0.1141 -0.8379 -1.6959
C 0.4920 0.4083 0.0006
S 0.7512 2.8404 -2.1425
H -1.2890 -3.3586 1.5955
H 1.8022 0.7314 -2.5611
C -0.2289 -0.4320 0.9701